Geometry, calculated (isolated molecules, Å, at the energy minimum)

32
C13H15NO3
H -2.4725 1.7417 -1.9426
H -4.1132 1.1982 -1.2915
C -2.4259 0.5484 -0.2087
C -0.9417 0.5627 0.0013
H -1.0862 1.0642 2.0930
C 2.1969 3.4935 2.1196
C 0.9258 1.4622 1.4721
C -3.0375 1.1959 -1.1972
C -0.5329 -1.3951 -2.0494
C 0.6097 -2.7034 -0.3671
H 0.7865 2.5576 3.3742
C -0.1596 -2.3365 -3.0089
O 2.3343 -0.4020 1.5886
C 0.9685 -3.6300 -1.3318
H -0.4410 0.9532 -0.8917
H 0.8711 -4.1741 -3.4118
C -0.5723 1.4241 1.2009
H 0.9099 -2.8134 0.6652
H -1.1364 -0.5487 -2.3361
H -0.4669 -2.1893 -4.0349
C 0.5878 -3.4512 -2.6609
O -0.4392 -0.7334 0.2992
O 0.7879 -0.2124 3.0969
H 1.5020 1.5346 0.5525
H -2.9939 -0.0055 0.5303
H 2.4334 4.2852 2.8147
C -0.1412 -1.5852 -0.7286
H -0.9055 2.4445 1.0103
H 2.7180 3.4876 1.1717
N 1.3799 0.1594 2.0973
H 1.5550 -4.4919 -1.0466
C 1.2992 2.5589 2.4201
SMILES: C=C[C@H](C[C@H](C=C)Oc1ccccc1)[N+](=O)[O-]

32
C14H14N2O2
N -0.6413 2.6694 0.5179
N -3.5197 -4.8452 0.4106
C 1.0361 1.1282 -0.4036
O 0.1438 3.5718 0.7611
C 3.5448 -0.1068 0.4086
H 1.2330 -1.9918 -0.6157
H 2.5333 -0.8265 2.0842
C -0.3321 2.6045 -1.9014
H -0.4245 -3.8173 -0.8027
H -1.1321 2.9575 -3.8135
H 1.7881 1.9157 -0.3518
O -1.6551 2.4259 1.1536
C -1.1619 2.3627 -2.9129
H 0.7955 0.9108 1.7159
C -0.3193 1.7736 -0.6587
C 1.0818 0.2781 0.8689
C 0.3149 -1.9475 -0.0445
H 1.2594 0.5077 -1.2736
C -2.0267 -1.8516 1.4538
H -1.1218 1.0403 -0.6695
H -1.2925 0.0161 2.1971
H 4.4880 -0.5365 0.7123
C -0.6075 -2.9766 -0.1495
C -2.7436 -3.9900 0.4977
C -1.7841 -2.9287 0.6023
H 0.3904 3.4099 -1.9452
C -1.0948 -0.8261 1.5479
H -2.9390 -1.8197 2.0314
H 3.5350 0.4469 -0.5195
C 0.0812 -0.8601 0.8004
H -1.8876 1.5620 -2.8660
C 2.4584 -0.2569 1.1644
SMILES: C=C[C@@H](C[C@H](C=C)[N+](=O)[O-])c1ccc(C#N)cc1

32
C14H14N2O2
C -0.0310 -0.7091 1.8017
C 3.8150 2.5075 0.8837
H 1.1985 -2.4083 2.0031
C 0.0719 -0.5538 0.3088
H -3.2629 -2.1752 -2.5283
H 3.1608 2.0547 -1.0675
H 3.8205 2.2312 1.9295
H 0.4968 1.5718 0.4273
H 0.8536 0.8531 -1.1412
H -4.1004 1.4423 -0.3958
C -2.9535 -1.4110 -1.8305
C -1.7024 -1.4642 -1.2321
C -1.2958 -0.4820 -0.3311
N -6.1593 -0.2453 -2.6359
H 4.3597 3.3951 0.5986
H -0.6385 0.0255 2.3210
C 3.1598 1.7825 -0.0195
O 3.4148 -1.5205 0.3297
C -3.4250 0.6315 -0.6268
H -1.0326 -2.2801 -1.4681
C -3.8185 -0.3600 -1.5278
H 2.4632 0.3382 1.4050
C -5.1133 -0.2965 -2.1413
C 0.5805 -1.6681 2.4944
H 0.5746 -1.4384 -0.0908
C 0.9022 0.6857 -0.0648
H -1.8795 1.3385 0.6603
N 2.9536 -0.6260 -0.3606
O 2.9159 -0.6243 -1.5812
H 0.4809 -1.7329 3.5681
C 2.3629 0.5731 0.3489
C -2.1726 0.5649 -0.0368
SMILES: C=C[C@H](C[C@H](C=C)[N+](=O)[O-])c1ccc(C#N)cc1

35
C14H17NO3
O -2.0595 0.0022 -3.7988
C -0.2498 1.3475 -0.9774
C -1.1112 1.2272 -2.0526
C 1.4952 0.4085 0.6105
H 4.5536 2.0541 0.2676
H 4.2415 0.2707 0.6407
C 0.7241 0.7046 1.9058
C 0.5621 0.2804 -0.5748
C -2.3718 0.1150 3.5466
H -2.4644 -2.0304 -3.9166
H -2.8792 0.3690 4.4652
C 0.4762 -0.9066 -1.2879
C -1.0519 -0.0498 3.5120
H -0.2109 2.2899 -0.4451
H -2.9749 0.0048 2.6551
H -2.8704 -1.0206 -5.3213
H 2.1606 2.4700 0.1710
C 2.5323 1.4726 0.3839
C 3.8448 1.2564 0.4345
N 0.4003 -1.6758 2.4125
H -1.7387 2.0498 -2.3642
H -1.0024 -0.5184 1.4206
H 0.1917 1.6533 1.8128
C -1.1826 0.0249 -2.7604
O 0.0828 -2.5889 1.6678
H 2.0201 -0.5432 0.7319
H 1.0812 -1.7524 -0.9883
O 1.2622 -1.7379 3.2762
C -0.3851 -1.0471 -2.3771
H -1.1752 -1.4432 -4.9959
C -0.3160 -0.3537 2.2473
C -2.1370 -1.1984 -4.5422
H 1.4227 0.7978 2.7377
H -0.4224 -1.9889 -2.9018
H -0.4480 0.0563 4.4045
SMILES: C=C[C@@H](C[C@H](C=C)[N+](=O)[O-])c1ccc(OC)cc1